Computed tautomers (isolated molecules, 298.15 K, from a machine-learned potential, ±1.9 kJ/mol)

| tautomer A | tautomer B | ΔH (A to B) (kJ/mol) | ΔG (A to B) (kJ/mol) | B at equilibrium (%) |
| --- | --- | --- | --- | --- |
| OCCN=C(O)CC1CC1 | O=C(CC1CC1)NCCO | -60.0 | -59.1 | >99 |
| OCCNC(O)=CC1CC1 | O=C(CC1CC1)NCCO | -100.7 | -100.1 | >99 |